Reaction thermochemistry, computed (gas phase, 298.15 K, ±1.7 to 4 kJ/mol):

| reaction | ΔH (kJ/mol) |
| --- | --- |
| C=CCOc1cccc(NC(C)=O)c1 + C=CC=C ⇌ CC(=O)Nc1cccc(OCC2CC=CCC2)c1 | -173 |
| [SiH3]CC=S + C ⇌ CC=S + C[SiH3] | 8 |
| C=CC(C#N)OC(=O)Cc1ccc([N+](=O)[O-])cc1 + O ⇌ C=CC(OC(=O)Cc1ccc([N+](=O)[O-])cc1)C(N)=O | -94 |
| C1CC(C2CC2)C(C2CC2)C1 + ClCl ⇌ ClC1CCC(C2CC2)C1C1CC1 + Cl | -132 |
| CSC1CNC1=O + OO ⇌ CS(=O)C1CNC1=O + O | -218 |
| C=C(C=CC=O)S(C)(=O)=O + Cl ⇌ CS(=O)(=O)C(C=CC=O)CCl | -47 |